# Dissociation curves of C=CNC(C)=O and N#Cc1ccccc1 (benzonitrile), N···N (calculated, isolated molecules, molecules kept rigid in the shapes that they have in contact, zero with the same shapes far apart, machine-learned potential, ±0.004 eV)

distance (Å)  energy (eV)
2.71          -0.217
2.91          -0.316
3.11          -0.340
3.31          -0.326
3.51          -0.296
3.81          -0.244
4.11          -0.197
4.61          -0.135
5.11          -0.094
6.11          -0.049
7.11          -0.030
9.11          -0.013